**Electron affinities of radicals (computed, isolated molecules, 298.15 K, ±1.9 kJ/mol)**

radical,anion,electron affinity (kJ/mol)
O=C[CH]C=CC(=O)O,O=C[CH-]C=CC(=O)O,253.2
[O]C(=O)C=CCC=O,O=CCC=CC(=O)[O-],365.1
O=C[CH]C=CC1CC1,O=C[CH-]C=CC1CC1,174.1
O=C[CH]C=CC1CCC1,O=C[CH-]C=CC1CCC1,178.0
[O]CC=CON=O,O=NOC=CC[O-],224.5